Conformers, calculated (isolated molecules, atoms numbered as in the SMILES, hydrogens last, ±0.4 kJ/mol)

C=C(/C=C\B(O)O)P(C)C

conformer,shape,energy above the lowest (kJ/mol)
1,C1-C2-C3-C4 -66°; C3-C4-B5-O6 3°; C4-B5-O6-H15 5°; C4-B5-O7-H16 179°; C1-C2-P8-C9 17°,0.0
2,C1-C2-C3-C4 75°; C3-C4-B5-O6 -5°; C4-B5-O6-H15 -4°; C4-B5-O7-H16 -180°; C1-C2-P8-C9 131°,1.3
3,C1-C2-C3-C4 -68°; C3-C4-B5-O6 5°; C4-B5-O6-H15 5°; C4-B5-O7-H16 0°; C1-C2-P8-C9 17°,9.9

FC(F)(F)O[C@@H]1C[C@@H]2CCNC[C@H]2C1

conformer,shape,energy above the lowest (kJ/mol)
1,F1-C2-O5-C6 -177°; C2-O5-C6-C7 -150°; C7 on C8 equatorial; C14 on C13 equatorial,0.0
2,F1-C2-O5-C6 64°; C2-O5-C6-C7 -149°; C7 on C8 equatorial; C14 on C13 equatorial,1.9
3,F1-C2-O5-C6 58°; C2-O5-C6-C7 -87°; C7 on C8 equatorial; C14 on C13 equatorial,2.3
4,F1-C2-O5-C6 160°; C2-O5-C6-C7 45°; C7 on C8 equatorial; C14 on C13 equatorial,15.3
5,F1-C2-O5-C6 -38°; C2-O5-C6-C7 87°; C7 on C8 equatorial; C14 on C13 equatorial,15.8

FC(F)(F)O[C@@H]1C[C@H]2CCNC[C@@H]2C1

conformer,shape,energy above the lowest (kJ/mol)
1,F1-C2-O5-C6 56°; C2-O5-C6-C7 -95°; C7 on C8 equatorial; C14 on C13 equatorial,0.0
2,F1-C2-O5-C6 57°; C2-O5-C6-C7 -97°; C7 on C8 equatorial; C14 on C13 equatorial,2.5
3,F1-C2-O5-C6 80°; C2-O5-C6-C7 80°; C7 on C8 equatorial; C14 on C13 equatorial,13.5
4,F1-C2-O5-C6 159°; C2-O5-C6-C7 37°; C7 on C8 equatorial; C14 on C13 equatorial,18.3
5,F1-C2-O5-C6 -176°; C2-O5-C6-C7 -153°,26.5